Conformers (calculated, gas phase, atoms numbered as in the SMILES, hydrogens last, from a machine-learned potential, ±0.4 kJ/mol)

CN(CC1CCC1)[N+](=O)[O-]:

conformer	shape	energy above the lowest (kJ/mol)
1	C1-N2-C3-C4 -73°; N2-C3-C4-C5 178°; C1-N2-N8-O9 166°	0.0
2	C1-N2-C3-C4 -107°; N2-C3-C4-C5 -54°; C1-N2-N8-O9 12°	3.1
3	C1-N2-C3-C4 -121°; N2-C3-C4-C5 170°; C1-N2-N8-O9 12°	3.3
4	C1-N2-C3-C4 -93°; N2-C3-C4-C5 -173°; C1-N2-N8-O9 -172°	4.7
5	C1-N2-C3-C4 -54°; N2-C3-C4-C5 85°; C1-N2-N8-O9 -162°	7.2

CN(C[C@H]1CO1)[N+](=O)[O-]:

conformer	shape	energy above the lowest (kJ/mol)
1	C1-N2-C3-C4 74°; N2-C3-C4-C5 -151°; C1-N2-N7-O8 166°	0.0
2	C1-N2-C3-C4 111°; N2-C3-C4-C5 -147°; C1-N2-N7-O8 -8°	2.1
3	C1-N2-C3-C4 -72°; N2-C3-C4-C5 92°; C1-N2-N7-O8 164°	3.8
4	C1-N2-C3-C4 125°; N2-C3-C4-C5 106°; C1-N2-N7-O8 -14°	4.6
5	C1-N2-C3-C4 -127°; N2-C3-C4-C5 91°; C1-N2-N7-O8 14°	5.9

CN(CC=O)[N+](=O)[O-]:

conformer	shape	energy above the lowest (kJ/mol)
1	C1-N2-C3-C4 73°; N2-C3-C4-O5 -5°; C1-N2-N6-O7 20°	0.0
2	C1-N2-C3-C4 151°; N2-C3-C4-O5 166°; C1-N2-N6-O7 162°	4.6
3	C1-N2-C3-C4 -76°; N2-C3-C4-O5 162°; C1-N2-N6-O7 164°	8.3
4	C1-N2-C3-C4 79°; N2-C3-C4-O5 -140°; C1-N2-N6-O7 -17°	8.6

CN(COc1ccccc1)[N+](=O)[O-]:

conformer	shape	energy above the lowest (kJ/mol)
1	C1-N2-C3-O4 -39°; N2-C3-O4-C5 -70°; C3-O4-C5-C6 -14°; C1-N2-N11-O12 175°	0.0
2	C1-N2-C3-O4 -62°; N2-C3-O4-C5 179°; C3-O4-C5-C6 180°; C1-N2-N11-O12 -18°	1.3
3	C1-N2-C3-O4 -68°; N2-C3-O4-C5 -73°; C3-O4-C5-C6 -3°; C1-N2-N11-O12 10°	2.1
4	C1-N2-C3-O4 -62°; N2-C3-O4-C5 -146°; C3-O4-C5-C6 -127°; C1-N2-N11-O12 166°	4.4

CN(CS(C)(=O)=O)[N+](=O)[O-]:

conformer	shape	energy above the lowest (kJ/mol)
1	C1-N2-C3-S4 -72°; N2-C3-S4-C5 -72°; C1-N2-N8-O9 -10°	0.0
2	C1-N2-C3-S4 94°; N2-C3-S4-C5 64°; C1-N2-N8-O9 -7°	0.8
3	C1-N2-C3-S4 -74°; N2-C3-S4-C5 -98°; C1-N2-N8-O9 166°	1.1
4	C1-N2-C3-S4 -66°; N2-C3-S4-C5 93°; C1-N2-N8-O9 167°	15.4

CN(C[Si](C)(C)C)[N+](=O)[O-]:

conformer	shape	energy above the lowest (kJ/mol)
1	C1-N2-C3-Si4 -69°; N2-C3-Si4-C5 82°; C1-N2-N8-O9 -14°	0.0
2	C1-N2-C3-Si4 -106°; N2-C3-Si4-C5 179°; C1-N2-N8-O9 -170°	1.2